Conformers (computed, gas phase, atoms numbered as in the SMILES, hydrogens last, from a machine-learned potential, ±0.1 kcal/mol):

**CO[C@@]1(OCC(C)C)C[C@@H]2[C@H](CN)SC[C@@]2(C)C1**

conformer: shape | relative energy (kcal/mol)
1: C1-O2-C3-O4 58°; O2-C3-O4-C5 59°; C3-O4-C5-C6 -178°; O4-C5-C6-C7 61°; C10-C11-C12-N13 75° | 0.00
2: C1-O2-C3-O4 -56°; O2-C3-O4-C5 -55°; C3-O4-C5-C6 172°; O4-C5-C6-C7 174°; C10-C11-C12-N13 -175° | 0.30
3: C1-O2-C3-O4 -52°; O2-C3-O4-C5 -58°; C3-O4-C5-C6 -122°; O4-C5-C6-C7 -57°; C10-C11-C12-N13 -175° | 0.58

**C#CC[C@@H]1CC[C@@H]1CC=C**

1: C2-C3-C4-C5 -72°; C6-C7-C8-C9 -177°; C7-C8-C9-C10 124° | 0.00
2: C2-C3-C4-C5 174°; C6-C7-C8-C9 75°; C7-C8-C9-C10 2° | 0.24
3: C2-C3-C4-C5 -73°; C6-C7-C8-C9 69°; C7-C8-C9-C10 -116° | 0.27
4: C2-C3-C4-C5 -72°; C6-C7-C8-C9 -177°; C7-C8-C9-C10 -117° | 0.47
5: C2-C3-C4-C5 -73°; C6-C7-C8-C9 67°; C7-C8-C9-C10 119° | 0.48

**C#CC[C@@H]1CC[C@H]1CC=C**

1: C2-C3-C4-C5 172°; C6-C7-C8-C9 -68°; C7-C8-C9-C10 116° | 0.00
2: C2-C3-C4-C5 172°; C6-C7-C8-C9 -66°; C7-C8-C9-C10 -118° | 0.20
3: C2-C3-C4-C5 173°; C6-C7-C8-C9 -71°; C7-C8-C9-C10 -2° | 0.44
4: C2-C3-C4-C5 -66°; C6-C7-C8-C9 171°; C7-C8-C9-C10 115° | 0.48
5: C2-C3-C4-C5 173°; C6-C7-C8-C9 59°; C7-C8-C9-C10 -111° | 0.60

**N[C@@H]1C(=O)N[C@@H]1CF**

1: H9-N1-C2-C3 -86°; N5-C6-C7-F8 -47° | 0.00
2: H9-N1-C2-C3 -32°; N5-C6-C7-F8 69° | 0.44
3: H9-N1-C2-C3 22°; N5-C6-C7-F8 69° | 0.46
4: H9-N1-C2-C3 -51°; N5-C6-C7-F8 -177° | 1.22
5: H9-N1-C2-C3 -176°; N5-C6-C7-F8 -48° | 2.44